# Calculated bond lengths and angles of C=C(C)COCOCCF (isolated molecules, atoms numbered as in the SMILES, hydrogens last)

bond: length (Å)
C1=C2: 1.334
C2-C3: 1.498
C2-C4: 1.502
C4-O5: 1.432
O5-C6: 1.398
C6-O7: 1.400
O7-C8: 1.414
C8-C9: 1.499
C9-F10: 1.386

angle: value (degrees)
C1-C2-C3: 123.2
C1-C2-C4: 120.5
C3-C2-C4: 116.3
C2-C4-O5: 112.3
C4-O5-C6: 113.0
O5-C6-O7: 113.0
C6-O7-C8: 112.9
O7-C8-C9: 108.4
C8-C9-F10: 110.0